Computed vibrations of C#C/C(=C\C=C)C(=O)C1CCC1, C11H12O (gas phase, harmonic)

Vibrational wavenumbers, cm⁻¹: 27, 60, 100, 116, 126, 132, 181, 202, 258, 296, 321, 358, 429, 493, 533, 605, 618, 659, 684, 693, 733, 764, 795, 860, 911, 941, 942, 958, 960, 968, 1007, 1028, 1042, 1076, 1127, 1189, 1209, 1225, 1233, 1251, 1262, 1278, 1280, 1317, 1342, 1390, 1456, 1486, 1493, 1519, 1607, 1662, 1744, 2150, 3064, 3069, 3075, 3080, 3123, 3136, 3144, 3151, 3172, 3182, 3248, 3458
Zero-point energy: 122.9 kcal/mol
Entropy at 298.15 K (vibrations below 60 cm^-1 counted as 60): 460.0 J/(mol K)
Rotational constants (GHz): 1.909, 0.520, 0.429